**Enthalpies of homolysis (computed, isolated molecules, 298.15 K, some bonds left out, machine-learned potential, ±0.5 kcal/mol)**

**CNCSc1ncon1**

bond	radicals formed	enthalpy of homolysis (kcal/mol)
C-N	methyl radical, [CH3] + [NH]CSc1ncon1	85.2
C-N	C[NH] + [CH2]Sc1ncon1	80.8
C-S	[CH2]NC + [S]c1ncon1	70.6
C-S	CNC[S] + [c]1ncon1	96.1
C-H	[CH2]NCSc1ncon1 + hydrogen atom, [H]	93.4
N-H	C[N]CSc1ncon1 + hydrogen atom, [H]	99.0
C-H	CN[CH]Sc1ncon1 + hydrogen atom, [H]	91.8
C-H	CNCSc1n[c]on1 + hydrogen atom, [H]	118.8

**CNCc1ccno1**

bond	radicals formed	enthalpy of homolysis (kcal/mol)
C-N	methyl radical, [CH3] + [NH]Cc1ccno1	82.3
C-N	C[NH] + [CH2]c1ccno1	69.7
C-C	[CH2]NC + [c]1ccno1	103.3
C-H	[CH2]NCc1ccno1 + hydrogen atom, [H]	93.5
N-H	C[N]Cc1ccno1 + hydrogen atom, [H]	94.6
C-H	CN[CH]c1ccno1 + hydrogen atom, [H]	80.7
C-H	CNCc1[c]cno1 + hydrogen atom, [H]	121.3
C-H	CNCc1c[c]no1 + hydrogen atom, [H]	116.6

**CNCc1cnco1**

bond	radicals formed	enthalpy of homolysis (kcal/mol)
C-N	methyl radical, [CH3] + [NH]Cc1cnco1	83.5
C-N	C[NH] + [CH2]c1cnco1	68.2
C-C	[CH2]NC + [c]1cnco1	105.6
C-H	[CH2]NCc1cnco1 + hydrogen atom, [H]	93.7
N-H	C[N]Cc1cnco1 + hydrogen atom, [H]	95.7
C-H	CN[CH]c1cnco1 + hydrogen atom, [H]	81.3
C-H	CNCc1[c]nco1 + hydrogen atom, [H]	119.2
C-H	CNCc1cn[c]o1 + hydrogen atom, [H]	118.6

**CNCc1ncns1**

bond	radicals formed	enthalpy of homolysis (kcal/mol)
C-N	methyl radical, [CH3] + [NH]Cc1ncns1	82.4
C-N	C[NH] + [CH2]c1ncns1	72.2
C-C	[CH2]NC + [c]1ncns1	98.7
C-H	[CH2]NCc1ncns1 + hydrogen atom, [H]	94.5
N-H	C[N]Cc1ncns1 + hydrogen atom, [H]	94.5
C-H	CNCc1n[c]ns1 + hydrogen atom, [H]	113.0

**CNCc1ncsn1**

bond	radicals formed	enthalpy of homolysis (kcal/mol)
C-N	methyl radical, [CH3] + [NH]Cc1ncsn1	82.4
C-N	C[NH] + [CH2]c1ncsn1	73.1
C-C	[CH2]NC + [c]1ncsn1	99.2
C-H	[CH2]NCc1ncsn1 + hydrogen atom, [H]	93.1
N-H	C[N]Cc1ncsn1 + hydrogen atom, [H]	96.4
C-H	CN[CH]c1ncsn1 + hydrogen atom, [H]	77.8
C-H	CNCc1n[c]sn1 + hydrogen atom, [H]	112.3

**CNCc1nnc[nH]1**

bond	radicals formed	enthalpy of homolysis (kcal/mol)
C-N	methyl radical, [CH3] + [NH]Cc1nnc[nH]1	82.0
C-N	C[NH] + [CH2]c1nnc[nH]1	74.2
C-C	[CH2]NC + [c]1nnc[nH]1	105.5
C-H	[CH2]NCc1nnc[nH]1 + hydrogen atom, [H]	94.1
N-H	C[N]Cc1nnc[nH]1 + hydrogen atom, [H]	94.3
C-H	CN[CH]c1nnc[nH]1 + hydrogen atom, [H]	85.8
C-H	CNCc1nn[c][nH]1 + hydrogen atom, [H]	118.3
N-H	CNCC1=NN=C[N]1 + hydrogen atom, [H]	102.6

**CNCc1nnon1**

bond	radicals formed	enthalpy of homolysis (kcal/mol)
C-N	methyl radical, [CH3] + [NH]Cc1nnon1	84.1
C-N	C[NH] + [CH2]c1nnon1	73.5
C-C	[CH2]NC + [c]1nnon1	108.4
C-H	[CH2]NCc1nnon1 + hydrogen atom, [H]	93.6
N-H	C[N]Cc1nnon1 + hydrogen atom, [H]	96.2
C-H	CN[CH]c1nnon1 + hydrogen atom, [H]	80.1

**CNc1c(F)coc1F**

bond	radicals formed	enthalpy of homolysis (kcal/mol)
C-N	methyl radical, [CH3] + [NH]c1c(F)coc1F	67.9
C-N	C[NH] + Fc1[c]c(F)oc1	104.9
C-F	CNc1[c]coc1F + fluorine atom, [F]	126.8
C-F	CNc1[c]occ1F + fluorine atom, [F]	127.4
C-H	[CH2]Nc1c(F)coc1F + hydrogen atom, [H]	92.9
N-H	C[N]c1c(F)coc1F + hydrogen atom, [H]	85.1
C-H	CNc1c(F)[c]oc1F + hydrogen atom, [H]	122.2